# Enthalpies of isomers of C14H19N (calculated, isolated molecules, 298.15 K, ±3 kJ/mol)

{"isomer": "Nc1ccc([C@H]2C[C@@H]3CCC[C@H]2C3)cc1", "delta_h_relative_to_the_lowest_isomer_listed_kj_per_mol": 0.0}
{"isomer": "C=C(C)[C@H]1CC[C@@H](c2ccc(N)cc2)C1", "delta_h_relative_to_the_lowest_isomer_listed_kj_per_mol": 62.1}
{"isomer": "C=CC[C@H]1CC[C@@H](c2ccc(N)cc2)C1", "delta_h_relative_to_the_lowest_isomer_listed_kj_per_mol": 73.9}